Distorted molecules, calculated positions (Å) and forces (eV/Å, ±0.009). Atoms in the order of the SMILES, hydrogens last

C[S@@](=O)/C=C\P

Energy above the relaxed shape: 0.737 eV

atom x y z Fx Fy Fz
C1 -0.760 -1.313 1.431 -0.002 0.053 0.011
S2 0.835 -1.142 0.612 0.072 -0.110 -0.094
O3 0.662 -1.624 -0.780 0.081 -0.052 0.115
C4 0.841 0.627 0.552 -0.070 -0.081 -0.067
C5 0.640 1.320 -0.572 0.726 0.751 0.313
P6 0.547 0.858 -2.307 -3.813 -2.024 0.182
H7 -0.942 -2.378 1.553 0.014 0.002 -0.012
H8 -1.519 -0.860 0.797 -0.006 -0.004 -0.001
H9 -0.717 -0.824 2.403 0.001 -0.008 -0.014
H10 1.116 1.106 1.485 -0.165 0.025 0.000
H11 0.770 2.393 -0.497 -0.033 0.120 0.335
H12 -0.323 1.929 -2.659 0.501 0.274 0.033
H13 -0.908 0.043 -2.058 2.695 1.053 -0.802

CCCC(=O)C=[N+]=[N-]

Energy above the relaxed shape: 0.388 eV

atom x y z Fx Fy Fz
C1 -1.079 -1.248 -1.248 1.607 2.149 3.699
C2 0.213 -0.373 -1.316 -1.768 0.403 -1.507
C3 1.066 -0.461 -0.102 2.018 1.593 -0.053
C4 0.372 0.106 1.102 0.638 -0.225 -0.792
O5 -0.081 -0.628 1.935 -0.882 -1.022 1.476
C6 0.265 1.528 1.192 0.079 0.568 -0.229
N7 -0.381 2.014 2.215 0.212 -0.139 -0.161
N8 -0.936 2.368 3.121 -0.433 0.234 0.594
H9 -1.694 -0.898 -0.354 0.598 -0.590 -1.203
H10 -1.606 -1.137 -2.111 -1.552 -0.001 -2.312
H11 -0.738 -2.225 -1.054 -0.090 -1.419 0.049
H12 0.761 -0.690 -2.201 0.252 -0.067 0.000
H13 -0.098 0.675 -1.544 0.328 -0.549 0.353
H14 1.334 -1.488 0.114 0.121 -0.086 0.102
H15 2.022 0.170 -0.288 -1.289 -1.127 0.325
H16 0.714 2.244 0.546 0.160 0.276 -0.340